# Reaction enthalpies from bond strengths, computed (isolated molecules, 298.15 K, bond dissociation enthalpies in kJ/mol, from a machine-learned potential, ±2 kJ/mol)

CCCC(C)CC=O + chlorine (ClCl) -> O=CCl + CCCC(C)CCl; broken C-C in CCCC(C)CC=O 350.3, Cl-Cl in chlorine (ClCl) 242.0; formed C-Cl in O=CCl 347.1, C-Cl in CCCC(C)CCl 358.5; ΔH 592.3 - 705.6 = -113.3 kJ/mol

Cc1nc(CO)no1 + chloromethane (CCl) -> methane (C) + Cc1nc(C(O)Cl)no1; broken H-C in Cc1nc(CO)no1 349.4, C-Cl in chloromethane (CCl) 349.7; formed H-C in methane (C) 438.0, C-Cl in Cc1nc(C(O)Cl)no1 290.4; ΔH 699.1 - 728.4 = -29.3 kJ/mol

CCc1cc(N)on1 + hydrogen chloride (Cl) -> Nc1cc(CCCl)no1 + hydrogen ([H][H]); broken C-H in CCc1cc(N)on1 425.7, Cl-H in hydrogen chloride (Cl) 431.1; formed C-Cl in Nc1cc(CCCl)no1 354.8, H-H in hydrogen ([H][H]) 435.4; ΔH 856.8 - 790.2 = 66.6 kJ/mol